# Dissociation curves (computed, gas phase, molecules kept rigid in the shapes that they have in contact, zero with the same shapes far apart, ±0.4 kJ/mol)

## ethylene, C=C and formamide, NC=O, C···N

{"distance_angstrom": 3.07, "energy_kj_per_mol": -8}
{"distance_angstrom": 3.27, "energy_kj_per_mol": -14}
{"distance_angstrom": 3.47, "energy_kj_per_mol": -15}
{"distance_angstrom": 3.67, "energy_kj_per_mol": -15}
{"distance_angstrom": 3.87, "energy_kj_per_mol": -13}
{"distance_angstrom": 4.17, "energy_kj_per_mol": -10}
{"distance_angstrom": 4.47, "energy_kj_per_mol": -7}
{"distance_angstrom": 4.97, "energy_kj_per_mol": -4}
{"distance_angstrom": 5.47, "energy_kj_per_mol": -3}
{"distance_angstrom": 6.47, "energy_kj_per_mol": -1}
{"distance_angstrom": 7.47, "energy_kj_per_mol": -1}
{"distance_angstrom": 9.47, "energy_kj_per_mol": 0}

## butane, CCCC and glyoxal, O=CC=O, C···C

{"distance_angstrom": 2.99, "energy_kj_per_mol": -4}
{"distance_angstrom": 3.19, "energy_kj_per_mol": -9}
{"distance_angstrom": 3.39, "energy_kj_per_mol": -11}
{"distance_angstrom": 3.59, "energy_kj_per_mol": -10}
{"distance_angstrom": 3.79, "energy_kj_per_mol": -9}
{"distance_angstrom": 4.09, "energy_kj_per_mol": -6}
{"distance_angstrom": 4.39, "energy_kj_per_mol": -5}
{"distance_angstrom": 4.89, "energy_kj_per_mol": -2}
{"distance_angstrom": 5.39, "energy_kj_per_mol": -1}
{"distance_angstrom": 6.39, "energy_kj_per_mol": -1}
{"distance_angstrom": 7.39, "energy_kj_per_mol": 0}
{"distance_angstrom": 9.39, "energy_kj_per_mol": 0}